Conformers, computed (gas phase, atoms numbered as in the SMILES, hydrogens last, ±0.4 kJ/mol):

C#CCN(C=O)CB(O)O

| conformer | shape | ΔE (kJ/mol) |
| --- | --- | --- |
| 1 | C2-C3-N4-C5 -108°; C3-N4-C5-O6 180°; C3-N4-C7-B8 117°; N4-C7-B8-O9 53°; C7-B8-O9-H17 1°; hydrogen bond O9-H···O6 1.83 Å | 0.00 |
| 2 | C2-C3-N4-C5 114°; C3-N4-C5-O6 -176°; C3-N4-C7-B8 111°; N4-C7-B8-O9 -132°; C7-B8-O9-H17 -176°; hydrogen bond O10-H···O6 1.84 Å | 0.39 |
| 3 | C2-C3-N4-C5 111°; C3-N4-C5-O6 -172°; C3-N4-C7-B8 100°; N4-C7-B8-O9 -127°; C7-B8-O9-H17 6°; hydrogen bond O10-H···O6 1.91 Å | 13.20 |
| 4 | C2-C3-N4-C5 -170°; C3-N4-C5-O6 -5°; C3-N4-C7-B8 66°; N4-C7-B8-O9 26°; C7-B8-O9-H17 -2° | 30.29 |
| 5 | C2-C3-N4-C5 121°; C3-N4-C5-O6 3°; C3-N4-C7-B8 83°; N4-C7-B8-O9 36°; C7-B8-O9-H17 -180° | 31.41 |

C/N=C(/CCc1ccccc1)S(C)(=O)=O

| conformer | shape | ΔE (kJ/mol) |
| --- | --- | --- |
| 1 | N2-C3-C4-C5 -62°; C3-C4-C5-C6 -58°; C4-C5-C6-C7 111°; N2-C3-S12-C13 67° | 0.00 |
| 2 | N2-C3-C4-C5 -112°; C3-C4-C5-C6 49°; C4-C5-C6-C7 -142°; N2-C3-S12-C13 68° | 5.39 |
| 3 | N2-C3-C4-C5 -115°; C3-C4-C5-C6 43°; C4-C5-C6-C7 -138°; N2-C3-S12-C13 65° | 5.41 |
| 4 | N2-C3-C4-C5 103°; C3-C4-C5-C6 -58°; C4-C5-C6-C7 95°; N2-C3-S12-C13 64° | 6.05 |

C/N=C(\CCc1ccccc1)S(C)(=O)=O

| conformer | shape | ΔE (kJ/mol) |
| --- | --- | --- |
| 1 | N2-C3-C4-C5 -95°; C3-C4-C5-C6 58°; C4-C5-C6-C7 85°; N2-C3-S12-C13 -8° | 0.00 |
| 2 | N2-C3-C4-C5 81°; C3-C4-C5-C6 179°; C4-C5-C6-C7 -79°; N2-C3-S12-C13 -5° | 8.13 |

N#Cc1[nH]nc(C(F)(F)/C=N\O)c1Cl

| conformer | shape | ΔE (kJ/mol) |
| --- | --- | --- |
| 1 | N5-C6-C7-F8 94°; C6-C7-C10-N11 -63°; C10-N11-O12-H17 180° | 0.00 |
| 2 | N5-C6-C7-F8 74°; C6-C7-C10-N11 -59°; C10-N11-O12-H17 -180° | 0.68 |
| 3 | N5-C6-C7-F8 58°; C6-C7-C10-N11 -59°; C10-N11-O12-H17 -180° | 0.72 |
| 4 | N5-C6-C7-F8 -6°; C6-C7-C10-N11 56°; C10-N11-O12-H17 -180° | 1.13 |